Binding of pairs of molecules (computed, isolated molecules, best geometry found, against the relaxed molecules far apart, ±0.1 kcal/mol)

pair,binding energy (kcal/mol)
O[C@@H]1CCN1 with c1ccncc1,9.0
C=C(C)/C=C/C with CS,3.5
O[C@@H]1O[C@@H]1Cl with C1CO1,6.6
COC with Oc1ccccc1,8.4